Interaction energies, calculated (gas phase, molecules kept rigid in the shapes that they have in contact, zero with the same shapes far apart, ±0.004 eV)

C=CC[SiH2]CO and CNC, Si···N

distance (Å): interaction energy (eV)
3.51: -0.128
3.71: -0.203
3.91: -0.221
4.11: -0.210
4.31: -0.185
4.61: -0.142
4.91: -0.103
5.41: -0.057
5.91: -0.031
6.91: -0.010
7.91: -0.003
9.91: 0.000

N and C=O, N···C

2.83: -0.053
3.03: -0.149
3.23: -0.170
3.43: -0.159
3.63: -0.138
3.93: -0.104
4.23: -0.077
4.73: -0.047
5.23: -0.030
6.23: -0.014
7.23: -0.008
9.23: -0.003

C[C@@H](O)CN and CO, N···H

1.52: -0.220
1.72: -0.455
1.92: -0.508
2.12: -0.477
2.32: -0.413
2.62: -0.306
2.92: -0.215
3.42: -0.112
3.92: -0.057
4.92: -0.016
5.92: -0.005
7.92: -0.001

C=C(C)SC and COC=O, S···C

3.38: -0.098
3.58: -0.164
3.78: -0.180
3.98: -0.170
4.18: -0.151
4.48: -0.119
4.78: -0.091
5.28: -0.058
5.78: -0.038
6.78: -0.019
7.78: -0.010
9.78: -0.004

OC[C@@H]1C=CC1 and COC, H···O

1.50: -0.080
1.70: -0.252
1.90: -0.288
2.10: -0.269
2.30: -0.231
2.60: -0.174
2.90: -0.127
3.40: -0.076
3.90: -0.048
4.90: -0.021
5.90: -0.010
7.90: -0.004

CF and [H][H], C···H

2.72: -0.007
2.92: -0.025
3.12: -0.029
3.32: -0.027
3.52: -0.023
3.82: -0.017
4.12: -0.012
4.62: -0.007
5.12: -0.004
6.12: -0.002
7.12: -0.001
9.12: 0.000